Dissociation curves, calculated (isolated molecules, molecules kept rigid in the shapes that they have in contact, zero with the same shapes far apart, machine-learned potential, ±0.4 kJ/mol)

**COC(=O)O and uracil, O=c1cc[nH]c(=O)[nH]1, H···O**

distance (Å)  interaction energy (kJ/mol)
1.28          -10.1
1.48          -60.7
1.68          -71.1
1.88          -65.9
2.08          -55.8
2.38          -40.3
2.68          -28.2
3.18          -15.5
3.68          -8.8
4.68          -3.2
5.68          -1.3
7.68          -0.3

**nitromethane, C[N+](=O)[O-] and ethylene glycol, OCCO, N···O**

distance (Å)  interaction energy (kJ/mol)
2.58          -16.9
2.78          -27.3
2.98          -29.8
3.18          -28.4
3.38          -25.4
3.68          -20.4
3.98          -15.9
4.48          -10.6
4.98          -7.2
5.98          -3.7
6.98          -2.2
8.98          -0.9

**CCC[C@@H](N)O and furan, c1ccoc1, N···C**

distance (Å)  interaction energy (kJ/mol)
3.00          -9.0
3.20          -16.0
3.40          -17.6
3.60          -16.7
3.80          -14.8
4.10          -11.6
4.40          -8.8
4.90          -5.4
5.40          -3.3
6.40          -1.3
7.40          -0.7
9.40          -0.2

**C#CCC(C)=S and fluoromethane, CF, C···C**

distance (Å)  interaction energy (kJ/mol)
3.28          -6.4
3.48          -12.2
3.68          -13.5
3.88          -12.8
4.08          -11.3
4.38          -8.8
4.68          -6.7
5.18          -4.2
5.68          -2.6
6.68          -1.2
7.68          -0.6
9.68          -0.2